## Proton affinities, computed (gas phase, 298.15 K, from a machine-learned potential, ±0.6 kcal/mol)

### COC(=O)c1ccnc(SC)n1

ion formed: atom, proton affinity (kcal/mol)
- COC(=O)c1ccnc(SC)[nH+]1: N, 221.8
- COC(=O)c1cc[nH+]c(SC)n1: N, 217.3
- COC(=[OH+])c1ccnc(SC)n1: O, 206.7
- COC(=O)c1ccnc([SH+]C)n1: S, 194.8

### COC(=O)c1ccnc([N+](=O)[O-])n1

- COC(=O)c1ccnc([N+](=O)[O-])[nH+]1: N, 204.5
- COC(=O)c1cc[nH+]c([N+](=O)[O-])n1: N, 200.8
- COC(=[OH+])c1ccnc([N+](=O)[O-])n1: O, 194.6
- C[OH+]C(=O)c1ccnc([N+](=O)[O-])n1: O, 178.4

### COC(=O)c1nccc(-c2ccccc2)n1

- COC(=O)c1nc(-c2ccccc2)cc[nH+]1: N, 226.7
- COC(=O)c1nccc(-c2ccccc2)[nH+]1: N, 225.8
- COC(=[OH+])c1nccc(-c2ccccc2)n1: O, 213.0

### COC(=O)c1nccc(Br)n1

- COC(=O)c1nc(Br)cc[nH+]1: N, 216.2
- COC(=O)c1nccc(Br)[nH+]1: N, 213.9
- COC(=[OH+])c1nccc(Br)n1: O, 206.3
- C[OH+]C(=O)c1nccc(Br)n1: O, 188.2

### COC(=O)c1nccc(C#N)n1

- COC(=O)c1nc(C#N)cc[nH+]1: N, 208.0
- COC(=O)c1nccc(C#N)[nH+]1: N, 205.8
- COC(=[OH+])c1nccc(C#N)n1: O, 201.0
- COC(=O)c1nccc(C#[NH+])n1: N, 182.6
- C[OH+]C(=O)c1nccc(C#N)n1: O, 182.4

### COC(=O)c1nccc(C(C)(C)C)n1

- COC(=O)c1nccc(C(C)(C)C)[nH+]1: N, 225.9
- COC(=O)c1nc(C(C)(C)C)cc[nH+]1: N, 224.9
- COC(=[OH+])c1nccc(C(C)(C)C)n1: O, 212.7

### COC(=O)c1nccc(C(F)(F)F)n1

- COC(=O)c1nc(C(F)(F)F)cc[nH+]1: N, 210.5
- COC(=O)c1nccc(C(F)(F)F)[nH+]1: N, 208.7
- COC(=[OH+])c1nccc(C(F)(F)F)n1: O, 203.1
- C[OH+]C(=O)c1nccc(C(F)(F)F)n1: O, 184.4

### COC(=O)c1nccc(CN)n1

- COC(=O)c1nccc(CN)[nH+]1: N, 228.9
- COC(=O)c1nc(CN)cc[nH+]1: N, 225.4
- COC(=O)c1nccc(C[NH3+])n1: N, 223.5
- COC(=[OH+])c1nccc(CN)n1: O, 212.7